Conformers (computed, gas phase, atoms numbered as in the SMILES, hydrogens last, from a machine-learned potential, ±0.1 kcal/mol)

CO[C@H]1[C@H](SC)CCN[C@H]1C:

conformer	shape	relative energy (kcal/mol)
1	C1-O2-C3-C4 87°; C3-C4-S5-C6 77°; O2 on C3 axial; S5 on C4 axial; C11 on C10 equatorial	0.00
2	C1-O2-C3-C4 159°; C3-C4-S5-C6 86°; O2 on C3 equatorial; S5 on C4 equatorial; C11 on C10 axial	1.17
3	C1-O2-C3-C4 86°; C3-C4-S5-C6 78°; O2 on C3 axial; S5 on C4 axial; C11 on C10 equatorial	1.52
4	C1-O2-C3-C4 86°; C3-C4-S5-C6 163°; O2 on C3 axial; S5 on C4 axial; C11 on C10 equatorial	1.71
5	C1-O2-C3-C4 166°; C3-C4-S5-C6 -51°; O2 on C3 equatorial; S5 on C4 equatorial; C11 on C10 axial	2.75

CO[C@H]1[C@H]2CCC[C@H]2CCC[C@H]1/C=C/c1ncccn1:

conformer	shape	relative energy (kcal/mol)
1	C1-O2-C3-C4 126°; C11-C12-C13-C14 -126°; C13-C14-C15-N16 1°	0.00
2	C1-O2-C3-C4 136°; C11-C12-C13-C14 2°; C13-C14-C15-N16 176°	0.06
3	C1-O2-C3-C4 123°; C11-C12-C13-C14 -122°; C13-C14-C15-N16 -178°	0.06
4	C1-O2-C3-C4 131°; C11-C12-C13-C14 -130°; C13-C14-C15-N16 2°	1.81
5	C1-O2-C3-C4 137°; C11-C12-C13-C14 -107°; C13-C14-C15-N16 2°	2.81

CO[C@H]1[C@H]2CCC[C@H]2CCC[C@@H]1/C=C\c1ncccn1:

conformer	shape	relative energy (kcal/mol)
1	C1-O2-C3-C4 159°; C11-C12-C13-C14 144°; C13-C14-C15-N16 -169°	0.00
2	C1-O2-C3-C4 159°; C11-C12-C13-C14 147°; C13-C14-C15-N16 -172°	0.01
3	C1-O2-C3-C4 159°; C11-C12-C13-C14 143°; C13-C14-C15-N16 12°	1.49
4	C1-O2-C3-C4 159°; C11-C12-C13-C14 141°; C13-C14-C15-N16 17°	1.51
5	C1-O2-C3-C4 85°; C11-C12-C13-C14 90°; C13-C14-C15-N16 -15°	3.01

CO[C@H]1[C@H]2CCC[C@@H]2CCC[C@@H]1/C=C\c1ncccn1:

conformer	shape	relative energy (kcal/mol)
1	C1-O2-C3-C4 152°; C11-C12-C13-C14 117°; C13-C14-C15-N16 5°	0.00
2	C1-O2-C3-C4 154°; C11-C12-C13-C14 145°; C13-C14-C15-N16 -170°	0.22
3	C1-O2-C3-C4 159°; C11-C12-C13-C14 147°; C13-C14-C15-N16 -170°	0.53
4	C1-O2-C3-C4 153°; C11-C12-C13-C14 106°; C13-C14-C15-N16 178°	0.74

CO[C@H]1[C@@H]2CCC[C@H]2CCC[C@H]1/C=C/c1ncccn1:

conformer	shape	relative energy (kcal/mol)
1	C1-O2-C3-C4 133°; C11-C12-C13-C14 -121°; C13-C14-C15-N16 2°	0.00
2	C1-O2-C3-C4 165°; C11-C12-C13-C14 -104°; C13-C14-C15-N16 178°	0.89
3	C1-O2-C3-C4 73°; C11-C12-C13-C14 -122°; C13-C14-C15-N16 -1°	0.93
4	C1-O2-C3-C4 134°; C11-C12-C13-C14 20°; C13-C14-C15-N16 179°	1.10
5	C1-O2-C3-C4 169°; C11-C12-C13-C14 -27°; C13-C14-C15-N16 0°	1.86

CO[C@H]1[C@H](CCN(C)c2ccoc2F)CCC[C@H]1NC(C)=O:

conformer	shape	relative energy (kcal/mol)
1	C1-O2-C3-C4 83°; C3-C4-C5-C6 45°; C4-C5-C6-N7 48°; C5-C6-N7-C8 -165°; C6-N7-C9-C10 -158°; O2 on C3 axial; C5 on C4 axial; N19 on C18 equatorial	0.00
2	C1-O2-C3-C4 86°; C3-C4-C5-C6 43°; C4-C5-C6-N7 51°; C5-C6-N7-C8 -159°; C6-N7-C9-C10 -76°; O2 on C3 axial; C5 on C4 axial; N19 on C18 equatorial	1.20
3	C1-O2-C3-C4 75°; C3-C4-C5-C6 175°; C4-C5-C6-N7 -48°; C5-C6-N7-C8 171°; C6-N7-C9-C10 151°; O2 on C3 axial; C5 on C4 axial; N19 on C18 equatorial	1.25
4	C1-O2-C3-C4 171°; C3-C4-C5-C6 173°; C4-C5-C6-N7 -165°; C5-C6-N7-C8 -69°; C6-N7-C9-C10 -154°; O2 on C3 equatorial; C5 on C4 equatorial; N19 on C18 axial	2.52
5	C1-O2-C3-C4 73°; C3-C4-C5-C6 169°; C4-C5-C6-N7 -176°; C5-C6-N7-C8 172°; C6-N7-C9-C10 95°; O2 on C3 axial; C5 on C4 axial; N19 on C18 equatorial	2.76